Calculated bonds broken and formed (isolated molecules, 298.15 K, bond dissociation enthalpies in kJ/mol, from a machine-learned potential, ±2 kJ/mol):

N#CCOC(=O)C(N)F + ClCl (chlorine) -> N#CCOC(=O)C(F)Cl + NCl; broken C-N in N#CCOC(=O)C(N)F 369.9, Cl-Cl in ClCl (chlorine) 242.0; formed C-Cl in N#CCOC(=O)C(F)Cl 310.6, N-Cl in NCl 256.4; ΔH 611.9 - 567.0 = 44.9 kJ/mol